Calculated bonds broken and formed (isolated molecules, 298.15 K, bond dissociation enthalpies in kJ/mol, from a machine-learned potential, ±2 kJ/mol)

COCNC(=O)CC(F)(F)F + [H][H] -> COCN + O=CCC(F)(F)F: ΔH 43 kJ/mol
  broken: N-C in COCNC(=O)CC(F)(F)F 413, H-H in [H][H] 435
  formed: N-H in COCN 428, C-H in O=CCC(F)(F)F 377